Reaction enthalpies from bond strengths (calculated, isolated molecules, 298.15 K, bond dissociation enthalpies in kJ/mol, from a machine-learned potential, ±2 kJ/mol)

CC(=O)CCC(C)CO + ClCl (chlorine) → CC(=O)Cl (acetyl chloride) + CC(CO)CCCl
Broken: C-C in CC(=O)CCC(C)CO 362.1, Cl-Cl in ClCl (chlorine) 242.0
Formed: C-Cl in CC(=O)Cl (acetyl chloride) 352.4, C-Cl in CC(CO)CCCl 357.0
ΔH = 604.1 - 709.4 = -105.3 kJ/mol

CC(=O)NC(C)CCS + F (hydrogen fluoride) → CF (fluoromethane) + CC(=O)NCCCS
Broken: C-C in CC(=O)NC(C)CCS 345.6, F-H in F (hydrogen fluoride) 570.3
Formed: C-F in CF (fluoromethane) 461.5, C-H in CC(=O)NCCCS 388.4
ΔH = 915.9 - 849.9 = 66.0 kJ/mol